**Calculated conformers (isolated molecules, atoms numbered as in the SMILES, hydrogens last, machine-learned potential, ±0.1 kcal/mol)**

COC(=O)[C@H](O)[C@@H](NO)c1cccnc1:

| conformer | shape | ΔE (kcal/mol) |
| --- | --- | --- |
| 1 | C1-O2-C3-O4 3°; O2-C3-C5-O6 178°; C3-C5-O6-H20 4°; C3-C5-C7-N8 73°; C5-C7-N8-O9 -56°; hydrogen bond O6-H···O4 2.01 Å | 0.00 |
| 2 | C1-O2-C3-O4 4°; O2-C3-C5-O6 -180°; C3-C5-O6-H20 0°; C3-C5-C7-N8 -81°; C5-C7-N8-O9 -59°; hydrogen bond O6-H···O4 2.03 Å | 0.52 |
| 3 | C1-O2-C3-O4 2°; O2-C3-C5-O6 -179°; C3-C5-O6-H20 -3°; C3-C5-C7-N8 -80°; C5-C7-N8-O9 -59°; hydrogen bond O6-H···O4 2.04 Å | 1.08 |
| 4 | C1-O2-C3-O4 1°; O2-C3-C5-O6 178°; C3-C5-O6-H20 4°; C3-C5-C7-N8 63°; C5-C7-N8-O9 -177°; hydrogen bond O6-H···O4 2.00 Å | 1.19 |
| 5 | C1-O2-C3-O4 -4°; O2-C3-C5-O6 -6°; C3-C5-O6-H20 -1°; C3-C5-C7-N8 79°; C5-C7-N8-O9 -51° | 1.83 |

CC(=O)[C@H]1CC[C@H](C(F)(F)F)C[C@H]1C(C)(C)C:

| conformer | shape | ΔE (kcal/mol) |
| --- | --- | --- |
| 1 | C1-C2-C4-C5 103°; C6-C7-C8-F9 -62°; C12-C13-C14-C15 -178°; C2 on C4 axial; C8 on C7 axial; C14 on C13 equatorial | 0.00 |
| 2 | C1-C2-C4-C5 155°; C6-C7-C8-F9 58°; C12-C13-C14-C15 -36°; C2 on C4 equatorial; C8 on C7 equatorial; C14 on C13 axial | 1.75 |
| 3 | C1-C2-C4-C5 166°; C6-C7-C8-F9 -63°; C12-C13-C14-C15 43°; C2 on C4 equatorial; C8 on C7 equatorial; C14 on C13 axial | 3.26 |
| 4 | C1-C2-C4-C5 -57°; C6-C7-C8-F9 -60°; C12-C13-C14-C15 57°; C2 on C4 axial; C8 on C7 axial; C14 on C13 equatorial | 3.71 |
| 5 | C1-C2-C4-C5 2°; C6-C7-C8-F9 -62°; C12-C13-C14-C15 -77°; C2 on C4 equatorial; C8 on C7 equatorial; C14 on C13 axial | 4.29 |

CC(=O)[C@H]1CC[C@@H](C(F)(F)F)C[C@H]1C(C)(C)C:

| conformer | shape | ΔE (kcal/mol) |
| --- | --- | --- |
| 1 | C1-C2-C4-C5 102°; C6-C7-C8-F9 -58°; C12-C13-C14-C15 58°; C2 on C4 axial; C8 on C7 equatorial; C14 on C13 equatorial | 0.00 |
| 2 | C1-C2-C4-C5 -56°; C6-C7-C8-F9 -178°; C12-C13-C14-C15 -63°; C2 on C4 axial; C8 on C7 equatorial; C14 on C13 equatorial | 2.60 |
| 3 | C1-C2-C4-C5 151°; C6-C7-C8-F9 66°; C12-C13-C14-C15 -164° | 6.32 |
| 4 | C1-C2-C4-C5 -51°; C6-C7-C8-F9 178°; C12-C13-C14-C15 -62° | 6.45 |

CC(=O)[C@H]1CC[C@@H](C(F)(F)F)C[C@@H]1C(C)(C)C:

| conformer | shape | ΔE (kcal/mol) |
| --- | --- | --- |
| 1 | C1-C2-C4-C5 88°; C6-C7-C8-F9 -53°; C12-C13-C14-C15 -174° | 0.00 |
| 2 | C1-C2-C4-C5 91°; C6-C7-C8-F9 -54°; C12-C13-C14-C15 68° | 0.47 |
| 3 | C1-C2-C4-C5 153°; C6-C7-C8-F9 -178°; C12-C13-C14-C15 38°; C2 on C4 axial; C8 on C7 equatorial; C14 on C13 axial | 0.61 |